Computed conformers (isolated molecules, atoms numbered as in the SMILES, hydrogens last, ±0.1 kcal/mol)

CCO[C@@](O)(CC)[C@@](C=O)(C[C@@H](O)C#CF)c1cscn1:

| conformer | shape | ΔE (kcal/mol) |
| --- | --- | --- |
| 1 | C1-C2-O3-C4 165°; C2-O3-C4-O5 -60°; O3-C4-O5-H27 -48°; O3-C4-C6-C7 54°; O3-C4-C8-C9 -40°; hydrogen bond O5-H···O13 1.80 Å | 0.00 |
| 2 | C1-C2-O3-C4 159°; C2-O3-C4-O5 -60°; O3-C4-O5-H27 -66°; O3-C4-C6-C7 177°; O3-C4-C8-C9 172°; hydrogen bond O13-H···O10 1.91 Å | 2.40 |
| 3 | C1-C2-O3-C4 158°; C2-O3-C4-O5 -57°; O3-C4-O5-H27 -162°; O3-C4-C6-C7 176°; O3-C4-C8-C9 -75°; hydrogen bond O5-H···N21 1.81 Å; hydrogen bond O13-H···O5 1.83 Å | 2.43 |
| 4 | C1-C2-O3-C4 113°; C2-O3-C4-O5 -51°; O3-C4-O5-H27 169°; O3-C4-C6-C7 57°; O3-C4-C8-C9 64°; hydrogen bond O5-H···O13 1.81 Å | 2.60 |
| 5 | C1-C2-O3-C4 -170°; C2-O3-C4-O5 -21°; O3-C4-O5-H27 171°; O3-C4-C6-C7 -55°; O3-C4-C8-C9 62°; hydrogen bond O5-H···O13 1.78 Å | 3.28 |

CCO[C@@](O)(CC)[C@@](C=O)(C[C@H](O)C#CF)c1cscn1:

| conformer | shape | ΔE (kcal/mol) |
| --- | --- | --- |
| 1 | C1-C2-O3-C4 -172°; C2-O3-C4-O5 -17°; O3-C4-O5-H27 -163°; O3-C4-C6-C7 -57°; O3-C4-C8-C9 -51°; hydrogen bond O5-H···N21 1.91 Å | 0.00 |
| 2 | C1-C2-O3-C4 167°; C2-O3-C4-O5 -64°; O3-C4-O5-H27 -170°; O3-C4-C6-C7 -95°; O3-C4-C8-C9 -65°; hydrogen bond O5-H···N21 1.83 Å; hydrogen bond O13-H···O5 1.83 Å | 0.64 |
| 3 | C1-C2-O3-C4 162°; C2-O3-C4-O5 -59°; O3-C4-O5-H27 -83°; O3-C4-C6-C7 171°; O3-C4-C8-C9 36°; hydrogen bond O5-H···O13 1.81 Å; hydrogen bond O13-H···O10 1.88 Å | 1.69 |
| 4 | C1-C2-O3-C4 180°; C2-O3-C4-O5 -163°; O3-C4-O5-H27 -53°; O3-C4-C6-C7 -60°; O3-C4-C8-C9 -87°; hydrogen bond O5-H···O13 1.78 Å; hydrogen bond O13-H···O3 2.16 Å | 1.73 |
| 5 | C1-C2-O3-C4 174°; C2-O3-C4-O5 -66°; O3-C4-O5-H27 -166°; O3-C4-C6-C7 -99°; O3-C4-C8-C9 -57°; hydrogen bond O5-H···N21 1.89 Å; hydrogen bond O13-H···O3 1.94 Å | 2.57 |

CCO[C@@](O)(CC)[C@](C=O)(C[C@@H](O)C#CF)c1cscn1:

| conformer | shape | ΔE (kcal/mol) |
| --- | --- | --- |
| 1 | C1-C2-O3-C4 -166°; C2-O3-C4-O5 -39°; O3-C4-O5-H27 -61°; O3-C4-C6-C7 -170°; O3-C4-C8-C9 61°; hydrogen bond O5-H···O10 1.89 Å; hydrogen bond O13-H···O3 1.94 Å | 0.00 |
| 2 | C1-C2-O3-C4 -162°; C2-O3-C4-O5 43°; O3-C4-O5-H27 -84°; O3-C4-C6-C7 56°; O3-C4-C8-C9 -46°; hydrogen bond O5-H···N21 1.80 Å; hydrogen bond O13-H···O10 1.89 Å | 1.51 |
| 3 | C1-C2-O3-C4 -170°; C2-O3-C4-O5 -29°; O3-C4-O5-H27 -71°; O3-C4-C6-C7 -172°; O3-C4-C8-C9 60°; hydrogen bond O5-H···O10 1.97 Å; hydrogen bond O13-H···O3 1.78 Å | 2.73 |
| 4 | C1-C2-O3-C4 172°; C2-O3-C4-O5 -65°; O3-C4-O5-H27 -52°; O3-C4-C6-C7 -98°; O3-C4-C8-C9 170°; hydrogen bond O13-H···N21 1.93 Å | 3.93 |
| 5 | C1-C2-O3-C4 -176°; C2-O3-C4-O5 -39°; O3-C4-O5-H27 -151°; O3-C4-C6-C7 -175°; O3-C4-C8-C9 57°; hydrogen bond O5-H···N21 1.80 Å | 4.15 |

CCO[C@@](O)(CC)[C@](C=O)(C[C@H](O)C#CF)c1cscn1:

| conformer | shape | ΔE (kcal/mol) |
| --- | --- | --- |
| 1 | C1-C2-O3-C4 113°; C2-O3-C4-O5 -44°; O3-C4-O5-H27 -149°; O3-C4-C6-C7 178°; O3-C4-C8-C9 171°; hydrogen bond O5-H···O10 1.80 Å | 0.00 |
| 2 | C1-C2-O3-C4 -170°; C2-O3-C4-O5 -15°; O3-C4-O5-H27 -61°; O3-C4-C6-C7 -61°; O3-C4-C8-C9 69°; hydrogen bond O5-H···O10 1.87 Å | 1.00 |
| 3 | C1-C2-O3-C4 -162°; C2-O3-C4-O5 -156°; O3-C4-O5-H27 45°; O3-C4-C6-C7 -67°; O3-C4-C8-C9 164° | 1.17 |
| 4 | C1-C2-O3-C4 -177°; C2-O3-C4-O5 46°; O3-C4-O5-H27 -177°; O3-C4-C6-C7 -51°; O3-C4-C8-C9 85°; hydrogen bond O5-H···N21 2.06 Å | 1.23 |
| 5 | C1-C2-O3-C4 -96°; C2-O3-C4-O5 29°; O3-C4-O5-H27 -164°; O3-C4-C6-C7 -64°; O3-C4-C8-C9 68°; hydrogen bond O5-H···N21 1.82 Å | 2.82 |

CCO[C@@](O)(CCc1ccccc1)Cc1ccccc1C(F)(F)F:

| conformer | shape | ΔE (kcal/mol) |
| --- | --- | --- |
| 1 | C1-C2-O3-C4 165°; C2-O3-C4-O5 -62°; O3-C4-O5-H30 -60°; O3-C4-C6-C7 55°; C4-C6-C7-C8 -173° | 0.00 |
| 2 | C1-C2-O3-C4 163°; C2-O3-C4-O5 -63°; O3-C4-O5-H30 -59°; O3-C4-C6-C7 174°; C4-C6-C7-C8 175° | 0.64 |
| 3 | C1-C2-O3-C4 176°; C2-O3-C4-O5 -60°; O3-C4-O5-H30 -65°; O3-C4-C6-C7 40°; C4-C6-C7-C8 114° | 1.32 |
| 4 | C1-C2-O3-C4 -160°; C2-O3-C4-O5 60°; O3-C4-O5-H30 69°; O3-C4-C6-C7 56°; C4-C6-C7-C8 179° | 1.73 |
| 5 | C1-C2-O3-C4 -73°; C2-O3-C4-O5 75°; O3-C4-O5-H30 53°; O3-C4-C6-C7 -173°; C4-C6-C7-C8 -79° | 2.19 |

CCO[C@@](O)(CO)O/N=C/[C@@H](c1nnc(C=O)s1)S(C)(=O)=O:

| conformer | shape | ΔE (kcal/mol) |
| --- | --- | --- |
| 1 | C1-C2-O3-C4 -104°; C2-O3-C4-O5 49°; O3-C4-O5-H28 144°; O3-C4-C6-O7 -157°; C4-C6-O7-H31 -75°; hydrogen bond O5-H···O7 2.00 Å; hydrogen bond O7-H···N13 2.19 Å | 0.00 |
| 2 | C1-C2-O3-C4 -163°; C2-O3-C4-O5 -174°; O3-C4-O5-H28 -71°; O3-C4-C6-O7 -171°; C4-C6-O7-H31 46° | 2.22 |
| 3 | C1-C2-O3-C4 -73°; C2-O3-C4-O5 -164°; O3-C4-O5-H28 -41°; O3-C4-C6-O7 -53°; C4-C6-O7-H31 -52° | 2.30 |
| 4 | C1-C2-O3-C4 -169°; C2-O3-C4-O5 50°; O3-C4-O5-H28 -93°; O3-C4-C6-O7 50°; C4-C6-O7-H31 -50°; hydrogen bond O5-H···N9 2.07 Å | 3.07 |
| 5 | C1-C2-O3-C4 172°; C2-O3-C4-O5 -55°; O3-C4-O5-H28 -66°; O3-C4-C6-O7 46°; C4-C6-O7-H31 -26°; hydrogen bond O7-H···O3 2.20 Å | 3.95 |